Computed conformers of C=C[C@@H](CO)OC/C=C/c1ccccc1 (gas phase, atoms numbered as in the SMILES, hydrogens last, from a machine-learned potential, ±0.1 kcal/mol):

conformer,shape,energy above the lowest (kcal/mol)
1,C1-C2-C3-C4 119°; C2-C3-C4-O5 176°; C3-C4-O5-H22 -55°; C2-C3-O6-C7 72°; C3-O6-C7-C8 79°,0.00
2,C1-C2-C3-C4 118°; C2-C3-C4-O5 179°; C3-C4-O5-H22 -50°; C2-C3-O6-C7 75°; C3-O6-C7-C8 -173°,0.28
3,C1-C2-C3-C4 116°; C2-C3-C4-O5 178°; C3-C4-O5-H22 -49°; C2-C3-O6-C7 71°; C3-O6-C7-C8 175°; hydrogen bond O5-H···O6 2.23 Å,0.32
4,C1-C2-C3-C4 124°; C2-C3-C4-O5 63°; C3-C4-O5-H22 53°; C2-C3-O6-C7 66°; C3-O6-C7-C8 173°,1.02
5,C1-C2-C3-C4 122°; C2-C3-C4-O5 62°; C3-C4-O5-H22 53°; C2-C3-O6-C7 65°; C3-O6-C7-C8 174°,1.20